A distorted molecule, computed positions (bohr), displacements from the relaxed shape (bohr), forces (hartree/bohr, ±0.00018) and work on the way back, half of force times distance (hartree). Atoms in the order of the SMILES, hydrogens last

OB(O)C1=C[C@H]1S

12
positions, displacements, forces, work
O 0.128 3.789 3.337 -0.047 0.019 -0.177 0.0704 0.0705 0.0365 0.0042
B 0.976 2.442 1.530 0.130 0.198 -0.037 -0.1245 -0.0842 -0.0203 0.0161
O 3.223 2.305 0.870 -0.034 -0.095 0.150 0.1285 -0.0153 -0.0834 0.0077
C -0.999 0.277 0.406 -0.025 -0.051 0.115 -0.0273 -0.0125 -0.0658 0.0031
C -2.857 -0.482 -1.277 -0.002 -0.134 -0.121 0.0647 0.0295 0.0646 0.0059
C -0.916 -2.369 -1.028 -0.019 -0.068 -0.181 0.0031 -0.0126 0.0451 0.0037
S 1.222 -3.039 -3.592 -0.022 -0.127 -0.151 0.0031 -0.0018 0.0068 0.0004
H -1.452 3.630 3.858 0.094 0.087 -0.161 -0.0864 -0.0116 0.0245 0.0065
H 3.486 1.369 -0.789 -0.076 0.093 -0.116 -0.0052 0.0193 0.0438 0.0014
H -4.410 0.140 -2.262 0.103 -0.056 -0.067 -0.0315 0.0091 -0.0219 0.0011
H -1.295 -3.929 0.365 -0.063 0.021 0.046 0.0086 0.0065 -0.0262 0.0008
H 2.885 -4.386 -2.205 -0.047 -0.138 -0.089 -0.0035 0.0031 -0.0037 0.0000

Sum of the work: 0.0511 hartree. Energy above the relaxed shape: 0.0508 hartree